Relaxed molecules, calculated positions (Å). Atoms in the order of the SMILES, hydrogens last

C=C/C=C(/C(C)=O)C(=O)OC

atom	x (Å)	y (Å)	z (Å)
C1	-2.500	2.441	-0.749
C2	-1.516	1.680	-0.250
C3	-1.268	0.353	-0.768
C4	-0.336	-0.540	-0.376
C5	-0.312	-1.875	-1.072
C6	0.829	-2.814	-0.799
O7	-1.186	-2.160	-1.866
C8	0.617	-0.303	0.739
O9	0.874	-1.121	1.589
O10	1.172	0.918	0.707
C11	2.070	1.185	1.792
H12	-2.694	3.432	-0.366
H13	-3.127	2.085	-1.555
H14	-0.893	2.054	0.549
H15	-1.930	0.008	-1.556
H16	1.784	-2.294	-0.871
H17	0.788	-3.627	-1.517
H18	0.756	-3.199	0.216
H19	1.548	1.107	2.742
H20	2.427	2.195	1.629
H21	2.895	0.478	1.782

Bonds of each atom but hydrogen, with their lengths:
C1: C2 1.340, H12 1.080, H13 1.081
C2: C1 1.340, C3 1.446, H14 1.080
C3: C2 1.446, C4 1.349, H15 1.085
C4: C3 1.349, C5 1.506, C8 1.486
C5: C4 1.506, C6 1.503, O7 1.215
C6: C5 1.503, H16 1.090, H17 1.085, H18 1.088
O7: C5 1.215
C8: C4 1.486, O9 1.207, O10 1.342
O9: C8 1.207
O10: C8 1.342, C11 1.433
C11: O10 1.433, H19 1.087, H20 1.084, H21 1.087

C3=C4 Z: C2 and C8 on the same side

CC#CC/C(=N\O)C(F)F

atom	x (Å)	y (Å)	z (Å)
C1	0.296	-2.995	-1.518
C2	-0.001	-1.905	-0.595
C3	-0.252	-1.007	0.168
C4	-0.546	0.094	1.086
C5	-0.088	1.417	0.537
N6	-0.706	2.137	-0.316
O7	-1.900	1.550	-0.711
C8	1.203	2.006	1.005
F9	2.215	1.126	0.800
F10	1.144	2.220	2.348
H11	0.101	-3.958	-1.049
H12	1.341	-2.970	-1.820
H13	-0.320	-2.922	-2.412
H14	-1.620	0.149	1.263
H15	-0.053	-0.074	2.043
H16	-2.252	2.190	-1.334
H17	1.435	2.943	0.507

Bonds of each atom but hydrogen, with their lengths:
C1: C2 1.459, H11 1.089, H12 1.088, H13 1.088
C2: C1 1.459, C3 1.205
C3: C2 1.205, C4 1.463
C4: C3 1.463, C5 1.504, H14 1.090, H15 1.090
C5: C4 1.504, N6 1.276, C8 1.494
N6: C5 1.276, O7 1.388
O7: N6 1.388, H16 0.960
C8: C5 1.494, F9 1.357, F10 1.361, H17 1.086
F9: C8 1.357
F10: C8 1.361

C5=N6 E: C8 and O7 on opposite sides

C=CC[C@H](Cl)CCC#N

atom	x (Å)	y (Å)	z (Å)
C1	2.130	-1.515	-1.282
C2	1.521	-0.333	-1.350
C3	1.473	0.657	-0.226
C4	0.042	0.943	0.213
Cl5	0.057	2.308	1.385
C6	-0.631	-0.258	0.848
C7	-2.100	-0.024	1.202
C8	-2.890	0.291	0.011
N9	-3.474	0.538	-0.955
H10	2.638	-1.833	-0.380
H11	2.144	-2.190	-2.126
H12	1.023	-0.045	-2.269
H13	2.046	0.292	0.629
H14	1.922	1.599	-0.544
H15	-0.545	1.302	-0.633
H16	-0.552	-1.093	0.150
H17	-0.089	-0.531	1.754
H18	-2.195	0.800	1.907
H19	-2.522	-0.914	1.668

Bonds of each atom but hydrogen, with their lengths:
C1: C2 1.331, H10 1.083, H11 1.081
C2: C1 1.331, C3 1.499, H12 1.084
C3: C2 1.499, C4 1.524, H13 1.092, H14 1.091
C4: C3 1.524, Cl5 1.799, C6 1.516, H15 1.090
Cl5: C4 1.799
C6: C4 1.516, C7 1.529, H16 1.091, H17 1.090
C7: C6 1.529, C8 1.463, H18 1.089, H19 1.090
C8: C7 1.463, N9 1.156
N9: C8 1.156

C4 [C@H]: H15, Cl5, C6 anticlockwise seen from C3

O=NOCOc1ccccc1

atom	x (Å)	y (Å)	z (Å)
O1	2.544	3.438	-1.289
N2	1.790	3.290	-0.415
O3	1.864	1.939	0.097
C4	0.870	1.781	1.095
O5	-0.358	1.396	0.568
C6	-0.500	0.089	0.169
C7	0.565	-0.784	-0.030
C8	0.301	-2.091	-0.435
C9	-1.001	-2.521	-0.648
C10	-2.055	-1.632	-0.457
C11	-1.809	-0.330	-0.048
H12	1.259	1.033	1.785
H13	0.701	2.734	1.588
H14	1.585	-0.455	0.093
H15	1.128	-2.767	-0.594
H16	-1.193	-3.536	-0.966
H17	-3.073	-1.954	-0.624
H18	-2.614	0.373	0.113

Bonds of each atom but hydrogen, with their lengths:
O1: N2 1.164
N2: O1 1.164, O3 1.447
O3: N2 1.447, C4 1.417
C4: O3 1.417, O5 1.391, H12 1.089, H13 1.086
O5: C4 1.391, C6 1.374
C6: O5 1.374, C7 1.391, C11 1.391
C7: C6 1.391, C8 1.394, H14 1.079
C8: C7 1.394, C9 1.388, H15 1.080
C9: C8 1.388, C10 1.392, H16 1.081
C10: C9 1.392, C11 1.387, H17 1.081
C11: C6 1.391, C10 1.387, H18 1.081